Conformers (computed, gas phase, atoms numbered as in the SMILES, hydrogens last, from a machine-learned potential, ±0.4 kJ/mol):

O[C@@H](Cl)C1CCC1:

conformer  shape                                 energy above the lowest (kJ/mol)
1          H8-O1-C2-Cl3 62°; O1-C2-C4-C5 69°     0.0
2          H8-O1-C2-Cl3 61°; O1-C2-C4-C5 53°     0.7
3          H8-O1-C2-Cl3 -71°; O1-C2-C4-C5 -175°  2.9
4          H8-O1-C2-Cl3 -68°; O1-C2-C4-C5 166°   3.6
5          H8-O1-C2-Cl3 61°; O1-C2-C4-C5 53°     3.6

O[C@@H](Cl)OC(F)(F)F:

conformer  shape                                                   energy above the lowest (kJ/mol)
1          H9-O1-C2-Cl3 -58°; O1-C2-O4-C5 134°; C2-O4-C5-F6 178°   0.0
2          H9-O1-C2-Cl3 -58°; O1-C2-O4-C5 97°; C2-O4-C5-F6 -177°   0.1
3          H9-O1-C2-Cl3 -55°; O1-C2-O4-C5 -72°; C2-O4-C5-F6 -89°   5.2
4          H9-O1-C2-Cl3 -176°; O1-C2-O4-C5 141°; C2-O4-C5-F6 -64°  10.7
5          H9-O1-C2-Cl3 174°; O1-C2-O4-C5 96°; C2-O4-C5-F6 66°     10.8

O[C@@H](Cl)c1cccs1:

conformer  shape                                 energy above the lowest (kJ/mol)
1          H9-O1-C2-Cl3 -72°; O1-C2-C4-C5 -146°  0.0
2          H9-O1-C2-Cl3 -76°; O1-C2-C4-C5 97°    3.0
3          H9-O1-C2-Cl3 56°; O1-C2-C4-C5 -13°    3.5

C=C(C)[C@@H](O)S:

conformer  shape                                                   energy above the lowest (kJ/mol)
1          C1-C2-C4-O5 -14°; C2-C4-O5-H13 166°; C2-C4-S6-H14 -54°  0.0
2          C1-C2-C4-O5 -4°; C2-C4-O5-H13 72°; C2-C4-S6-H14 173°    2.0
3          C1-C2-C4-O5 126°; C2-C4-O5-H13 170°; C2-C4-S6-H14 -63°  3.4
4          C1-C2-C4-O5 -17°; C2-C4-O5-H13 -50°; C2-C4-S6-H14 -53°  8.8
5          C1-C2-C4-O5 120°; C2-C4-O5-H13 -60°; C2-C4-S6-H14 175°  11.5

CC(=O)N[C@@H](O)S:

conformer  shape                                                                                                      energy above the lowest (kJ/mol)
1          C1-C2-N4-C5 178°; C2-N4-C5-O6 58°; N4-C5-O6-H13 -58°; N4-C5-S7-H14 -76°; hydrogen bond O6-H···O3 2.03 Å    0.0
2          C1-C2-N4-C5 -174°; C2-N4-C5-O6 -56°; N4-C5-O6-H13 56°; N4-C5-S7-H14 -60°; hydrogen bond O6-H···O3 2.00 Å   1.6
3          C1-C2-N4-C5 -175°; C2-N4-C5-O6 60°; N4-C5-O6-H13 -64°; N4-C5-S7-H14 67°; hydrogen bond O6-H···O3 2.17 Å    3.6
4          C1-C2-N4-C5 -173°; C2-N4-C5-O6 63°; N4-C5-O6-H13 -69°; N4-C5-S7-H14 -158°; hydrogen bond O6-H···O3 2.28 Å  4.3
5          C1-C2-N4-C5 -172°; C2-N4-C5-O6 63°; N4-C5-O6-H13 -69°; N4-C5-S7-H14 -156°; hydrogen bond O6-H···O3 2.28 Å  4.5

CC(C)[C@@H](O)S:

conformer  shape                                                    energy above the lowest (kJ/mol)
1          C1-C2-C4-O5 169°; C2-C4-O5-H15 172°; C2-C4-S6-H16 -63°   0.0
2          C1-C2-C4-O5 -60°; C2-C4-O5-H15 75°; C2-C4-S6-H16 172°    1.8
3          C1-C2-C4-O5 169°; C2-C4-O5-H15 76°; C2-C4-S6-H16 172°    2.7
4          C1-C2-C4-O5 -63°; C2-C4-O5-H15 -51°; C2-C4-S6-H16 -66°   13.6
5          C1-C2-C4-O5 179°; C2-C4-O5-H15 -72°; C2-C4-S6-H16 -177°  14.1